Enthalpies of isomers, calculated (gas phase, 298.15 K, machine-learned potential, ±1.2 kJ/mol):

C10H19FN4O

isomer: enthalpy above the lowest of these (kJ/mol)
NN/C(=N/O)[C@@H]1CCC[C@H]2[C@@H]1CCN[C@@H]2F: 0
NN/C(=N/O)[C@@H]1CCC[C@H]2[C@@H]1CCN[C@H]2F: 17
NN/C(=N/O)[C@@H]1CCC[C@@H]2[C@@H]1CCN[C@@H]2F: 26
NN/C(=N/O)[C@@H]1CCC[C@@H]2[C@@H]1CCN[C@H]2F: 32

C14H15N7O

O=C(Nc1cncnn1)[C@@H]1CCC[C@H]2Cc3cnnnc3[C@H]21: 0
O=C(Nc1cncnn1)[C@@H]1CCC[C@H]2Cc3cnnnc3[C@@H]21: 4
O=C(Nc1cncnn1)[C@@H]1CCC[C@@H]2Cc3cnnnc3[C@@H]21: 5
O=C(Nc1cncnn1)[C@@H]1CCC[C@@H]2Cc3cnnnc3[C@H]21: 6